## Bonds broken and formed (calculated, isolated molecules, 298.15 K, bond dissociation enthalpies in kJ/mol, from a machine-learned potential, ±2 kJ/mol)

C=CC(=O)CBr + ammonia (N) → NC=CC(=O)CBr + hydrogen ([H][H])
Broken: C-H in C=CC(=O)CBr 464.4, N-H in ammonia (N) 448.6
Formed: C-N in NC=CC(=O)CBr 471.8, H-H in hydrogen ([H][H]) 435.4
ΔH = 913.0 - 907.2 = 5.8 kJ/mol

C=CC(=O)CC(=O)O + chlorine (ClCl) → O=C(O)CC(=O)C=CCl + hydrogen chloride (Cl)
Broken: C-H in C=CC(=O)CC(=O)O 465.6, Cl-Cl in chlorine (ClCl) 242.0
Formed: C-Cl in O=C(O)CC(=O)C=CCl 395.0, H-Cl in hydrogen chloride (Cl) 431.1
ΔH = 707.6 - 826.1 = -118.5 kJ/mol

C=CC(=O)CC1CCC1 + hydrogen ([H][H]) → C=CC(C)=O + cyclobutane (C1CCC1)
Broken: C-C in C=CC(=O)CC1CCC1 357.0, H-H in hydrogen ([H][H]) 435.4
Formed: C-H in C=CC(C)=O 405.1, C-H in cyclobutane (C1CCC1) 417.6
ΔH = 792.4 - 822.7 = -30.3 kJ/mol

C=CC(=O)CCCl + water (O) → acrylic acid (C=CC(=O)O) + chloroethane (CCCl)
Broken: C-C in C=CC(=O)CCCl 348.3, O-H in water (O) 496.4
Formed: C-O in acrylic acid (C=CC(=O)O) 455.4, C-H in chloroethane (CCCl) 424.7
ΔH = 844.7 - 880.1 = -35.4 kJ/mol